**Dissociation curves, calculated (gas phase, molecules kept rigid in the shapes that they have in contact, zero with the same shapes far apart, ±0.1 kcal/mol)**

**FC(F)[C@@H]1CS1 and benzonitrile (N#Cc1ccccc1), S···C**

distance (Å): interaction energy (kcal/mol)
- 3.54: -3.5
- 3.74: -5.2
- 3.94: -5.6
- 4.14: -5.3
- 4.34: -4.8
- 4.64: -3.9
- 4.94: -3.1
- 5.44: -2.0
- 5.94: -1.4
- 6.94: -0.7
- 7.94: -0.4
- 9.94: -0.2

**C#CCC(=O)F and trimethylamine (CN(C)C), C···N**

- 2.36: -3.5
- 2.56: -6.8
- 2.76: -7.6
- 2.96: -7.2
- 3.16: -6.3
- 3.46: -4.8
- 3.76: -3.5
- 4.26: -2.0
- 4.76: -1.2
- 5.76: -0.4
- 6.76: -0.2
- 8.76: -0.1

**dimethyl disulfide (CSSC) and carbon disulfide (S=C=S), S···S**

- 3.48: -1.5
- 3.68: -2.6
- 3.88: -2.9
- 4.08: -2.7
- 4.28: -2.4
- 4.58: -1.8
- 4.88: -1.3
- 5.38: -0.8
- 5.88: -0.4
- 6.88: -0.2
- 7.88: -0.1
- 9.88: 0.0

**N/C=C/N and hydrogen bromide (Br), N···H**

- 1.16: -2.8
- 1.36: -10.3
- 1.56: -11.7
- 1.76: -11.0
- 1.96: -9.5
- 2.26: -7.2
- 2.56: -5.2
- 3.06: -3.0
- 3.56: -1.8
- 4.56: -0.7
- 5.56: -0.4
- 7.56: -0.1

**CO[SiH2]CF and pyridine (c1ccncc1), Si···N**

- 1.99: -4.8
- 2.19: -11.1
- 2.39: -12.5
- 2.59: -11.7
- 2.79: -10.2
- 3.09: -7.7
- 3.39: -5.5
- 3.89: -3.0
- 4.39: -1.6
- 5.39: -0.5
- 6.39: -0.1
- 8.39: 0.0

**Clc1ccc[nH]1 and dimethyl ether (COC), H···O**

- 1.47: -2.3
- 1.67: -7.1
- 1.87: -8.2
- 2.07: -7.6
- 2.27: -6.6
- 2.57: -4.9
- 2.87: -3.6
- 3.37: -2.2
- 3.87: -1.4
- 4.87: -0.6
- 5.87: -0.3
- 7.87: -0.1